Heats of reaction (computed, isolated molecules, 298.15 K, ±0.04 eV):

reaction: type, reaction enthalpy (eV), ΔG (eV)
Brc1ccnc(-c2ccccc2)c1 + nitric acid (O[N+](=O)[O-]) → O=[N+]([O-])c1ccccc1-c1cc(Br)ccn1 + water (O): nitration of the aromatic ring with nitric acid, -1.105, -1.033
COC(=O)c1cccc(C(=O)CCO)c1 + nitric acid (O[N+](=O)[O-]) → COC(=O)c1ccc([N+](=O)[O-])c(C(=O)CCO)c1 + water (O): nitration of the aromatic ring with nitric acid, -1.003, -0.930
CC(=O)OCC(=O)C(=O)Cc1ccc(F)cc1 + chlorine (ClCl) → CC(=O)OCC(=O)C(=O)Cc1ccc(F)cc1Cl + hydrogen chloride (Cl): chlorination of the aromatic ring, -1.249, -1.217
O=C(O)C#CN(C(=O)c1nnns1)C(F)F + methane (C) → CC#CN(C(=O)c1nnns1)C(F)F + formic acid (O=CO): exchange of groups with methane, 0.033, -0.086